Computed enthalpies of isomers of C8H10O3 (gas phase, 298.15 K, machine-learned potential, ±0.9 kJ/mol):

isomer,enthalpy above the lowest of these (kJ/mol)
C=C[C@@H]1C(=O)OC[C@H]1[C@H]1CO1,2
C=C[C@@H]1C(=O)OC[C@H]1[C@@H]1CO1,0
C=C[C@@H]1C(=O)OC[C@@H]1[C@H]1CO1,5
C=C[C@@H]1C(=O)OC[C@@H]1[C@@H]1CO1,6